Calculated conformers of C=C[C@H](C[C@@H](C=C)P(C)C)SC (isolated molecules, atoms numbered as in the SMILES, hydrogens last, ±0.1 kcal/mol)

conformer	shape	energy above the lowest (kcal/mol)
1	C1-C2-C3-C4 -127°; C2-C3-C4-C5 65°; C3-C4-C5-C6 63°; C4-C5-C6-C7 -132°; C4-C5-P8-C9 -79°	0.00
2	C1-C2-C3-C4 -128°; C2-C3-C4-C5 174°; C3-C4-C5-C6 173°; C4-C5-C6-C7 -133°; C4-C5-P8-C9 -81°	0.91
3	C1-C2-C3-C4 17°; C2-C3-C4-C5 69°; C3-C4-C5-C6 66°; C4-C5-C6-C7 -131°; C4-C5-P8-C9 -178°	1.32
4	C1-C2-C3-C4 -127°; C2-C3-C4-C5 64°; C3-C4-C5-C6 67°; C4-C5-C6-C7 -123°; C4-C5-P8-C9 -46°	1.82
5	C1-C2-C3-C4 -118°; C2-C3-C4-C5 67°; C3-C4-C5-C6 64°; C4-C5-C6-C7 -133°; C4-C5-P8-C9 -79°	2.05